Tautomeric equilibria (computed, isolated molecules, 298.15 K, ±1.7 kJ/mol)

tautomer A: tautomer B, ΔH (A to B) (kJ/mol), ΔG (A to B) (kJ/mol), B at equilibrium (%)
CN(C)c1coc(O)n1: CN(C)c1coc(=O)[nH]1, -31, -31, >99